Conformers, calculated (isolated molecules, atoms numbered as in the SMILES, hydrogens last, from a machine-learned potential, ±0.1 kcal/mol)

COC(=O)[C@]1(C#Cc2ncco2)C[C@H]2CC[C@H]2C1:

conformer  shape                              energy above the lowest (kcal/mol)
1          C1-O2-C3-O4 -1°; O2-C3-C5-C6 -45°  0.00
2          C1-O2-C3-O4 1°; O2-C3-C5-C6 49°    0.09
3          C1-O2-C3-O4 1°; O2-C3-C5-C6 51°    0.12
4          C1-O2-C3-O4 1°; O2-C3-C5-C6 52°    0.97
5          C1-O2-C3-O4 2°; O2-C3-C5-C6 60°    1.50

COC(=O)[C@@]1(C#N)CCN(CN)CN1:

conformer  shape                                                                                                                                      energy above the lowest (kcal/mol)
1          C1-O2-C3-O4 0°; O2-C3-C5-C6 -38°; C9-N10-C11-N12 67°; N10-C11-N12-H24 -169°; C3 on C5 equatorial; C6 on C5 axial; C11 on N10 equatorial    0.00
2          C1-O2-C3-O4 -1°; O2-C3-C5-C6 -37°; C9-N10-C11-N12 -63°; N10-C11-N12-H24 60°; C3 on C5 equatorial; C6 on C5 axial; C11 on N10 equatorial    0.14
3          C1-O2-C3-O4 -1°; O2-C3-C5-C6 -37°; C9-N10-C11-N12 -63°; N10-C11-N12-H24 -151°; C3 on C5 equatorial; C6 on C5 axial; C11 on N10 equatorial  1.03
4          C1-O2-C3-O4 -1°; O2-C3-C5-C6 -36°; C9-N10-C11-N12 -167°; N10-C11-N12-H24 -173°; C3 on C5 equatorial; C6 on C5 axial; C11 on N10 axial      1.10
5          C1-O2-C3-O4 1°; O2-C3-C5-C6 156°; C9-N10-C11-N12 70°; N10-C11-N12-H24 49°; C3 on C5 equatorial; C6 on C5 axial; C11 on N10 equatorial      1.74

COC(=O)[C@@]1(C#N)CN[C@@](F)(Br)C1:

conformer  shape                              energy above the lowest (kcal/mol)
1          C1-O2-C3-O4 0°; O2-C3-C5-C6 76°    0.00
2          C1-O2-C3-O4 -1°; O2-C3-C5-C6 -69°  0.58
3          C1-O2-C3-O4 2°; O2-C3-C5-C6 76°    0.98
4          C1-O2-C3-O4 1°; O2-C3-C5-C6 65°    1.09

COC(=O)[C@@]1(C#N)CN[C@](F)(Br)C1:

conformer  shape                              energy above the lowest (kcal/mol)
1          C1-O2-C3-O4 2°; O2-C3-C5-C6 66°    0.00
2          C1-O2-C3-O4 0°; O2-C3-C5-C6 68°    0.45
3          C1-O2-C3-O4 -1°; O2-C3-C5-C6 -59°  1.10
4          C1-O2-C3-O4 0°; O2-C3-C5-C6 -179°  2.01

COC(=O)[C@@]1(C(=O)C[C@@H]2CCNCO2)CCCC[C@H]2C[C@@H]21:

conformer  shape                                                                                                            energy above the lowest (kcal/mol)
1          C1-O2-C3-O4 -1°; O2-C3-C5-C6 149°; C3-C5-C6-O7 137°; C5-C6-C8-C9 -154°; C6-C8-C9-C10 -169°; C8 on C9 equatorial  0.00
2          C1-O2-C3-O4 0°; O2-C3-C5-C6 128°; C3-C5-C6-O7 147°; C5-C6-C8-C9 -165°; C6-C8-C9-C10 -76°; C8 on C9 equatorial    1.33
3          C1-O2-C3-O4 6°; O2-C3-C5-C6 143°; C3-C5-C6-O7 157°; C5-C6-C8-C9 -65°; C6-C8-C9-C10 -173°; C8 on C9 equatorial    1.88
4          C1-O2-C3-O4 -1°; O2-C3-C5-C6 166°; C3-C5-C6-O7 115°; C5-C6-C8-C9 151°; C6-C8-C9-C10 -72°; C8 on C9 axial         2.03
5          C1-O2-C3-O4 1°; O2-C3-C5-C6 -49°; C3-C5-C6-O7 140°; C5-C6-C8-C9 -155°; C6-C8-C9-C10 -170°                        2.04

COC(=O)[C@@]1(C(=O)C[C@@H]2CCNCO2)CCCC[C@H]2C[C@H]21:

conformer  shape                                                                                                           energy above the lowest (kcal/mol)
1          C1-O2-C3-O4 1°; O2-C3-C5-C6 48°; C3-C5-C6-O7 65°; C5-C6-C8-C9 -149°; C6-C8-C9-C10 -169°; C8 on C9 equatorial    0.00
2          C1-O2-C3-O4 0°; O2-C3-C5-C6 -164°; C3-C5-C6-O7 91°; C5-C6-C8-C9 168°; C6-C8-C9-C10 -70°; C8 on C9 equatorial    0.73
3          C1-O2-C3-O4 1°; O2-C3-C5-C6 -140°; C3-C5-C6-O7 -135°; C5-C6-C8-C9 160°; C6-C8-C9-C10 -68°; C8 on C9 equatorial  1.02
4          C1-O2-C3-O4 1°; O2-C3-C5-C6 50°; C3-C5-C6-O7 63°; C5-C6-C8-C9 -148°; C6-C8-C9-C10 -171°; C8 on C9 equatorial    2.98
5          C1-O2-C3-O4 1°; O2-C3-C5-C6 -167°; C3-C5-C6-O7 93°; C5-C6-C8-C9 168°; C6-C8-C9-C10 -70°; C8 on C9 equatorial    3.98